Reaction energies, calculated (gas phase, 298.15 K, ±0.7 kcal/mol):

| reaction | type | ΔH (kcal/mol) |
| --- | --- | --- |
| CNC(=O)c1ccc(Cl)s1 + O (water) ⇌ O=C(O)c1ccc(Cl)s1 + CN (methylamine) | reverse of the condensation of the acid with methylamine | 6.2 |
| O=C(O)c1sc(Cl)cc1[N+](=O)[O-] + O (water) ⇌ O=C(O)c1ccc(Cl)s1 + O[N+](=O)[O-] (nitric acid) | reverse of the nitration of the aromatic ring with nitric acid | 21.9 |
| O=C(O)c1cc([N+](=O)[O-])c(Cl)s1 + O (water) ⇌ O=C(O)c1ccc(Cl)s1 + O[N+](=O)[O-] (nitric acid) | reverse of the nitration of the aromatic ring with nitric acid | 23.2 |
| Cc1ccc(Cl)s1 + O=CO (formic acid) ⇌ O=C(O)c1ccc(Cl)s1 + C (methane) | reverse of the exchange of groups with methane | -9.2 |
| CNC(=O)c1ccc(O)s1 + O (water) ⇌ O=C(O)c1ccc(O)s1 + CN (methylamine) | reverse of the condensation of the acid with methylamine | 5.7 |
| O=C(O)c1cc(Cl)c(O)s1 + Cl (hydrogen chloride) ⇌ O=C(O)c1ccc(O)s1 + ClCl (chlorine) | reverse of the chlorination of the aromatic ring | 28.5 |
| Cc1ccc(O)s1 + O=CO (formic acid) ⇌ O=C(O)c1ccc(O)s1 + C (methane) | reverse of the exchange of groups with methane | -10.9 |
| COC(=O)c1ccc(O)s1 + O (water) ⇌ O=C(O)c1ccc(O)s1 + CO (methanol) | reverse of the esterification with methanol | 5.0 |
| Cc1ccc([N+](=O)[O-])s1 + O=CO (formic acid) ⇌ O=C(O)c1ccc([N+](=O)[O-])s1 + C (methane) | reverse of the exchange of groups with methane | -7.0 |
| O=C(O)c1sc([N+](=O)[O-])cc1Cl + Cl (hydrogen chloride) ⇌ O=C(O)c1ccc([N+](=O)[O-])s1 + ClCl (chlorine) | reverse of the chlorination of the aromatic ring | 24.0 |
| COC(=O)c1ccc([N+](=O)[O-])s1 + O (water) ⇌ O=C(O)c1ccc([N+](=O)[O-])s1 + CO (methanol) | reverse of the esterification with methanol | 5.7 |
| O=C(O)c1sc([N+](=O)[O-])cc1[N+](=O)[O-] + O (water) ⇌ O=C(O)c1ccc([N+](=O)[O-])s1 + O[N+](=O)[O-] (nitric acid) | reverse of the nitration of the aromatic ring with nitric acid | 18.1 |
| O=Cc1cc(Cl)c(-c2ccccc2)s1 + Cl (hydrogen chloride) ⇌ O=Cc1ccc(-c2ccccc2)s1 + ClCl (chlorine) | reverse of the chlorination of the aromatic ring | 26.8 |
| O=Cc1sc(-c2ccccc2)cc1[N+](=O)[O-] + O (water) ⇌ O=Cc1ccc(-c2ccccc2)s1 + O[N+](=O)[O-] (nitric acid) | reverse of the nitration of the aromatic ring with nitric acid | 25.5 |
| N#CC(O)c1ccc(-c2ccccc2)s1 ⇌ O=Cc1ccc(-c2ccccc2)s1 + C#N (hydrogen cyanide) | reverse of the addition of hydrogen cyanide to the carbonyl group | 7.9 |
| O=C(O)c1ccc(-c2ccccc2)s1 + O (water) ⇌ O=Cc1ccc(-c2ccccc2)s1 + OO (hydrogen peroxide) | reverse of the oxidation of the C(=O)-H group with hydrogen peroxide | 86.5 |
| ON=Cc1ccc(F)s1 + O (water) ⇌ O=Cc1ccc(F)s1 + NO (hydroxylamine) | reverse of the oxime formation | 12.4 |
| C=O (formaldehyde) + Cc1ccc(F)s1 ⇌ O=Cc1ccc(F)s1 + C (methane) | reverse of the exchange of groups with methane | -13.4 |
| O=C(O)c1ccc(F)s1 + O (water) ⇌ O=Cc1ccc(F)s1 + OO (hydrogen peroxide) | reverse of the oxidation of the C(=O)-H group with hydrogen peroxide | 86.1 |
| O=Cc1cc([N+](=O)[O-])c(F)s1 + O (water) ⇌ O=Cc1ccc(F)s1 + O[N+](=O)[O-] (nitric acid) | reverse of the nitration of the aromatic ring with nitric acid | 22.7 |
| O=Cc1cc(Cl)c([N+](=O)[O-])s1 + Cl (hydrogen chloride) ⇌ O=Cc1ccc([N+](=O)[O-])s1 + ClCl (chlorine) | reverse of the chlorination of the aromatic ring | 22.9 |
| COC(O)c1ccc([N+](=O)[O-])s1 ⇌ O=Cc1ccc([N+](=O)[O-])s1 + CO (methanol) | reverse of the addition of methanol to the carbonyl group | 9.9 |
| O=C(O)c1ccc([N+](=O)[O-])s1 + O (water) ⇌ O=Cc1ccc([N+](=O)[O-])s1 + OO (hydrogen peroxide) | reverse of the oxidation of the C(=O)-H group with hydrogen peroxide | 86.7 |
| N#CC(O)c1ccc([N+](=O)[O-])s1 ⇌ O=Cc1ccc([N+](=O)[O-])s1 + C#N (hydrogen cyanide) | reverse of the addition of hydrogen cyanide to the carbonyl group | 6.9 |
| O=[N+]([O-])c1cc([N+](=O)[O-])c(C2CC2)s1 + O (water) ⇌ O=[N+]([O-])c1ccc(C2CC2)s1 + O[N+](=O)[O-] (nitric acid) | reverse of the nitration of the aromatic ring with nitric acid | 26.5 |
| CCCc1ccc([N+](=O)[O-])s1 ⇌ O=[N+]([O-])c1ccc(C2CC2)s1 + [H][H] (hydrogen) | reverse of the opening of the three-membered ring with hydrogen | 36.4 |
| CC(C)c1ccc([N+](=O)[O-])s1 ⇌ O=[N+]([O-])c1ccc(C2CC2)s1 + [H][H] (hydrogen) | reverse of the opening of the three-membered ring with hydrogen | 37.6 |
| O=[N+]([O-])c1sc(C2CC2)cc1Cl + Cl (hydrogen chloride) ⇌ O=[N+]([O-])c1ccc(C2CC2)s1 + ClCl (chlorine) | reverse of the chlorination of the aromatic ring | 23.9 |
| O=[N+]([O-])c1sc(S)cc1Cl + Cl (hydrogen chloride) ⇌ O=[N+]([O-])c1ccc(S)s1 + ClCl (chlorine) | reverse of the chlorination of the aromatic ring | 23.3 |
| O=[N+]([O-])c1cc(Cl)c(S)s1 + Cl (hydrogen chloride) ⇌ O=[N+]([O-])c1ccc(S)s1 + ClCl (chlorine) | reverse of the chlorination of the aromatic ring | 26.7 |
| O=[N+]([O-])c1cc(S)sc1[N+](=O)[O-] + O (water) ⇌ O=[N+]([O-])c1ccc(S)s1 + O[N+](=O)[O-] (nitric acid) | reverse of the nitration of the aromatic ring with nitric acid | 16.9 |
| Nc1ccc(S)s1 + 2 O (water) ⇌ O=[N+]([O-])c1ccc(S)s1 + 3 [H][H] (hydrogen) | reverse of the reduction of the nitro group with hydrogen | 110.4 |
| OCc1sc(S)cc1Cl + Cl (hydrogen chloride) ⇌ OCc1ccc(S)s1 + ClCl (chlorine) | reverse of the chlorination of the aromatic ring | 27.9 |
| O=[N+]([O-])c1cc(S)sc1CO + O (water) ⇌ OCc1ccc(S)s1 + O[N+](=O)[O-] (nitric acid) | reverse of the nitration of the aromatic ring with nitric acid | 28.8 |
| OCc1cc(Cl)c(S)s1 + Cl (hydrogen chloride) ⇌ OCc1ccc(S)s1 + ClCl (chlorine) | reverse of the chlorination of the aromatic ring | 27.2 |
| CO (methanol) + Cc1ccc(S)s1 ⇌ OCc1ccc(S)s1 + C (methane) | reverse of the exchange of groups with methane | -4.4 |
| O=[N+]([O-])c1cc(S)sc1S + O (water) ⇌ Sc1ccc(S)s1 + O[N+](=O)[O-] (nitric acid) | reverse of the nitration of the aromatic ring with nitric acid | 28.1 |
| Sc1cc(Cl)c(S)s1 + Cl (hydrogen chloride) ⇌ Sc1ccc(S)s1 + ClCl (chlorine) | reverse of the chlorination of the aromatic ring | 27.1 |
| Clc1cc(C2CC2)sc1C1CC1 + Cl (hydrogen chloride) ⇌ c1cc(C2CC2)sc1C1CC1 + ClCl (chlorine) | reverse of the chlorination of the aromatic ring | 28.8 |
| CCCc1ccc(C2CC2)s1 ⇌ c1cc(C2CC2)sc1C1CC1 + [H][H] (hydrogen) | reverse of the opening of the three-membered ring with hydrogen | 36.5 |
| ClC1(c2ccc(C3CC3)s2)CC1 + Cl (hydrogen chloride) ⇌ c1cc(C2CC2)sc1C1CC1 + ClCl (chlorine) | reverse of the chlorination of a saturated carbon | 28.6 |
| ClC1CC1c1ccc(C2CC2)s1 + Cl (hydrogen chloride) ⇌ c1cc(C2CC2)sc1C1CC1 + ClCl (chlorine) | reverse of the chlorination of a saturated carbon | 28.2 |
| O=[N+]([O-])c1ccc(-c2ccc(-c3ccccc3)s2)cc1 + O (water) ⇌ c1ccc(-c2ccc(-c3ccccc3)s2)cc1 + O[N+](=O)[O-] (nitric acid) | reverse of the nitration of the aromatic ring with nitric acid | 31.2 |
| Clc1cc(-c2ccccc2)sc1-c1ccccc1 + Cl (hydrogen chloride) ⇌ c1ccc(-c2ccc(-c3ccccc3)s2)cc1 + ClCl (chlorine) | reverse of the chlorination of the aromatic ring | 27.8 |
| Clc1ccccc1-c1ccc(-c2ccccc2)s1 + Cl (hydrogen chloride) ⇌ c1ccc(-c2ccc(-c3ccccc3)s2)cc1 + ClCl (chlorine) | reverse of the chlorination of the aromatic ring | 27.3 |
| O=[N+]([O-])c1ccccc1-c1ccc(-c2ccccc2)s1 + O (water) ⇌ c1ccc(-c2ccc(-c3ccccc3)s2)cc1 + O[N+](=O)[O-] (nitric acid) | reverse of the nitration of the aromatic ring with nitric acid | 24.9 |